One bond to hydrogen stretched or pressed: calculated positions (Å) and forces (eV/Å, ±0.009); atoms in the order of the SMILES, hydrogens last

molecule                           bond    relaxed length (Å)  length (Å)  force on H, away from its neighbour (eV/Å)  energy above the relaxed shape (eV)
C=C(C)[C@@H](N)CC                  N5–H14  1.012               1.316       -5.283                                      1.108
O=C1OC[C@@H](c2ccc(Cl)cc2)[C@H]1F  C4–H15  1.085               0.954       6.516                                       0.373

C=C(C)[C@@H](N)CC

atom x y z Fx Fy Fz
C1 1.714 -0.878 1.040 -0.013 0.015 -0.004
C2 0.863 0.056 0.607 0.023 -0.019 -0.001
C3 1.319 1.416 0.172 0.004 -0.011 0.009
C4 -0.619 -0.228 0.551 0.130 -0.263 0.319
N5 -1.304 0.677 1.481 1.631 -0.485 4.320
C6 -1.203 -0.019 -0.843 -0.098 0.147 0.043
C7 -0.559 -0.906 -1.896 0.023 -0.006 -0.005
H8 2.777 -0.688 1.096 -0.005 -0.001 0.004
H9 1.364 -1.854 1.349 -0.004 0.000 -0.010
H10 1.158 1.557 -0.898 0.001 0.003 -0.014
H11 0.751 2.188 0.688 -0.010 0.015 0.010
H12 2.379 1.553 0.375 -0.004 -0.001 0.002
H13 -0.759 -1.284 0.816 0.011 0.017 -0.033
H14 -0.936 0.414 2.717 -1.615 0.819 -4.971
H15 -2.304 0.533 1.431 -0.064 -0.203 0.335
H16 -2.275 -0.223 -0.794 -0.010 -0.013 -0.008
H17 -1.102 1.035 -1.110 0.004 -0.010 -0.023
H18 -0.655 -1.959 -1.630 0.003 -0.004 0.002
H19 -1.026 -0.761 -2.869 -0.002 0.004 0.019
H20 0.505 -0.690 -1.996 -0.004 -0.006 0.004

O=C1OC[C@@H](c2ccc(Cl)cc2)[C@H]1F

atom x y z Fx Fy Fz
O1 -2.201 -3.776 -0.823 -0.010 -0.050 0.002
C2 -1.808 -2.651 -0.825 -0.007 0.054 -0.016
O3 -2.312 -1.684 -1.627 0.001 -0.074 0.040
C4 -1.638 -0.435 -1.393 -0.648 -2.846 5.560
C5 -0.299 -0.817 -0.756 -0.024 -0.047 0.057
C6 0.411 0.284 -0.024 -0.002 0.009 0.010
C7 -0.211 1.013 0.992 0.007 0.006 -0.001
C8 0.463 2.033 1.651 -0.038 -0.005 0.009
C9 1.770 2.330 1.290 0.046 0.012 -0.006
Cl10 2.611 3.602 2.106 -0.002 0.001 0.001
C11 2.411 1.623 0.283 -0.030 -0.018 -0.005
C12 1.724 0.605 -0.367 0.008 0.011 0.007
C13 -0.703 -2.043 0.043 0.020 0.003 -0.003
F14 -1.293 -1.682 1.245 0.001 -0.003 0.001
H15 -1.542 0.008 -2.233 0.674 2.984 -5.753
H16 -2.247 0.172 -0.725 -0.005 -0.041 0.103
H17 0.349 -1.187 -1.555 -0.011 0.008 -0.003
H18 -1.223 0.780 1.285 -0.004 0.002 0.003
H19 -0.018 2.593 2.439 0.008 -0.009 -0.011
H20 3.427 1.869 0.012 0.014 0.004 0.002
H21 2.220 0.055 -1.156 0.004 -0.001 -0.002
H22 0.094 -2.750 0.253 -0.002 0.000 0.003